Computed geometry (gas phase, Å, at the energy minimum):

OCN[C@H]1NC[C@](S)(C(F)F)CS1, C6H12F2N2OS2:

Rotational constants (GHz): 1.037, 0.361, 0.341

25
C6H12F2N2OS2
O 1.979 2.259 -2.177
C 2.824 1.286 -1.602
N 2.225 -0.014 -1.413
C 1.248 -0.075 -0.368
N 0.088 0.773 -0.592
C -0.877 0.756 0.496
C -1.509 -0.625 0.739
S -2.495 -1.165 -0.702
C -2.493 -0.555 1.897
F -1.864 -0.105 3.017
F -3.484 0.331 1.624
C -0.432 -1.651 1.100
S 0.844 -1.854 -0.165
H 1.191 2.289 -1.620
H 3.668 1.184 -2.278
H 3.191 1.613 -0.625
H 1.858 -0.378 -2.284
H 1.711 0.260 0.563
H -0.375 0.488 -1.451
H -0.366 1.072 1.408
H -1.660 1.481 0.282
H -1.495 -1.870 -1.252
H -2.947 -1.520 2.123
H -0.873 -2.637 1.249
H 0.043 -1.342 2.032

C=C(Br)CO/C=C/O, C5H7BrO2:

Rotational constants (GHz): 3.483, 0.484, 0.426

15
C5H7BrO2
C 2.182 1.575 0.855
C 0.889 1.497 1.137
Br 0.085 2.647 2.407
C -0.101 0.550 0.539
O 0.559 -0.268 -0.397
C -0.233 -1.183 -1.029
C -1.541 -1.376 -0.843
O -2.282 -2.315 -1.512
H 2.823 2.295 1.338
H 2.597 0.898 0.123
H -0.904 1.116 0.056
H -0.550 -0.059 1.332
H 0.336 -1.771 -1.736
H -2.145 -0.815 -0.149
H -1.714 -2.791 -2.122